Car of single atoms of F and Li, Li14F12, calculated:

Start (Å):
Li -6.54 0.05 0.09
F -4.57 0.02 0.03
F -2.65 0.04 -0.03
F -0.78 0.01 0.14
F 1.24 -0.04 0.05
F 2.98 -0.04 0.00
Li 5.03 -0.02 -0.02
Li 6.63 0.41 0.01
F 6.65 2.39 -0.05
Li 5.03 2.65 -0.06
F 3.14 2.81 -0.01
Li 2.34 4.58 -0.16
Li 0.79 5.28 -0.14
F -1.21 5.33 -0.03
Li -2.85 4.87 -0.05
F -3.78 3.05 -0.06
Li -5.33 2.66 -0.06
F -6.54 1.94 0.02
Li -2.14 -1.90 -0.06
F -5.70 -1.91 -0.05
Li -4.92 -3.51 0.11
Li -3.13 -3.55 -0.02
F 5.74 -2.04 0.04
Li 2.09 -1.95 -0.14
Li 2.99 -3.53 0.01
Li 4.70 -3.60 0.01

Relaxed: Li14F12
Energy released: 40.3 eV, ±2%

* * *

Spider of single atoms of C and H, C20H18:

Start (Å):
C 1.30 0.07 -0.02
C 0.69 0.83 -0.03
C -1.03 0.49 0.01
H -1.00 -0.55 -0.01
C -0.16 -1.10 -0.03
C 0.64 -1.06 0.04
H 2.08 0.85 0.52
H 3.07 1.34 1.07
C 3.73 1.40 0.23
C 4.47 1.84 -0.93
H 0.88 2.15 0.55
C 1.33 2.89 0.90
C 1.55 3.72 0.10
C 1.81 4.40 -0.77
C -0.91 2.15 0.47
H -1.34 2.99 1.02
H -1.65 3.63 0.20
C -1.86 4.35 -0.81
H -2.05 0.91 0.61
C -3.10 1.12 0.90
H -3.77 1.45 0.01
H -4.39 1.83 -0.83
C -2.01 -0.98 0.52
H -2.93 -1.31 0.87
C -3.66 -1.47 0.20
H -4.30 -1.94 -0.79
C -0.78 -2.13 0.55
C -1.20 -2.97 0.89
C -1.48 -3.79 0.11
C -1.77 -4.39 -0.83
H 0.99 -2.18 0.54
H 1.29 -3.03 0.88
H 1.70 -3.73 -0.03
H 1.88 -4.40 -0.83
H 2.10 -0.82 0.51
C 3.04 -1.27 1.04
H 3.70 -1.57 0.07
H 4.49 -1.74 -0.74

Relaxed: C13H8, C3H4, C4H2 and 2 H2
Energy released: 11064 kJ/mol, ±2%